Calculated positions (Å), relaxed positions (Å), forces (eV/Å, ±0.009) and work on the way back, half of force times distance (eV), distorted molecules. Atoms in the order of the SMILES, hydrogens last

**CC(=O)OCC(=O)C(=O)CC1CCC1**

28
positions, relaxed positions, forces, work
C 1.53 -0.55 -4.26 1.43 -0.49 -4.07 -6.50 1.05 5.09 0.84
C 1.37 -0.38 -2.47 1.47 -0.39 -2.58 10.31 -17.88 -15.21 1.44
O 1.01 0.47 -2.01 0.99 0.49 -1.91 -8.73 18.17 11.12 0.82
O 2.13 -1.40 -2.02 2.13 -1.44 -2.04 -0.26 -1.12 0.10 0.02
C 2.23 -1.42 -0.63 2.15 -1.43 -0.62 -8.03 4.24 -2.63 0.29
C 0.73 -1.65 -0.06 0.76 -1.62 -0.06 12.51 5.66 10.32 0.27
O -0.02 -2.03 -0.73 -0.16 -2.08 -0.70 -12.61 -5.99 -10.26 0.88
C 0.52 -1.28 1.48 0.58 -1.24 1.41 5.27 0.08 -1.40 0.21
O 1.58 -1.10 2.09 1.58 -1.18 2.10 -0.89 -0.62 -0.36 0.02
C -0.71 -0.86 1.94 -0.80 -0.91 1.87 -5.86 -2.02 -1.32 0.36
C -1.14 0.40 1.13 -1.27 0.37 1.20 -3.47 -1.61 3.83 0.38
C -0.58 1.68 1.46 -0.49 1.68 1.47 6.69 3.86 -1.09 0.30
C -1.86 2.53 1.33 -1.85 2.42 1.46 3.53 -7.92 17.65 1.60
C -2.48 1.07 1.76 -2.54 1.07 1.74 -1.85 0.65 -4.99 0.11
H 0.97 -1.50 -4.42 0.90 -1.40 -4.35 0.42 0.89 -0.56 0.01
H 2.45 -0.50 -4.61 2.44 -0.56 -4.46 4.52 -0.18 -1.24 -0.11
H 1.00 0.42 -4.44 0.93 0.38 -4.47 0.10 -1.29 -0.75 0.03
H 2.51 -0.52 -0.35 2.57 -0.50 -0.24 1.81 3.81 1.96 0.20
H 2.72 -2.14 -0.36 2.78 -2.26 -0.31 5.88 -7.49 2.89 0.70
H -0.77 -0.86 3.02 -0.78 -0.80 2.95 0.03 0.76 0.05 0.02
H -1.56 -1.72 1.59 -1.47 -1.73 1.60 2.14 2.08 0.88 0.09
H -1.28 0.23 0.08 -1.36 0.22 0.12 0.03 -0.28 -0.52 -0.01
H 0.32 1.87 0.69 0.27 1.97 0.75 -1.60 0.36 1.56 0.10
H -0.03 1.81 2.49 -0.06 1.67 2.47 -1.39 -0.61 -1.63 0.08
H -1.98 3.19 2.20 -1.99 3.23 2.17 0.05 0.32 -1.05 0.02
H -2.01 2.83 0.54 -2.08 2.78 0.46 -3.39 5.45 -14.52 0.56
H -3.43 0.91 1.17 -3.48 0.86 1.25 0.89 -0.33 0.73 0.02
H -2.72 0.91 2.77 -2.64 0.90 2.81 0.39 -0.04 1.37 0.04

Sum of the work: 9.30 eV. Energy above the relaxed shape: 8.74 eV

**CC#CCC(=N)OCCCO**

24
positions, relaxed positions, forces, work
C 0.83 0.91 -4.61 0.83 0.91 -4.61 0.01 0.00 0.00 0.00
C 0.75 0.11 -3.39 0.75 0.11 -3.39 0.00 -0.02 0.04 0.00
C 0.69 -0.56 -2.39 0.69 -0.56 -2.39 0.00 0.02 -0.03 0.00
C 0.60 -1.34 -1.16 0.60 -1.34 -1.16 0.01 0.03 0.01 0.00
C 0.54 -0.48 0.09 0.54 -0.48 0.09 -0.02 -0.13 0.05 0.00
N 0.57 0.79 0.15 0.57 0.79 0.15 -0.10 0.13 0.07 0.00
O 0.45 -1.27 1.16 0.45 -1.27 1.16 0.01 0.02 -0.05 0.00
C 0.47 -0.65 2.46 0.47 -0.65 2.46 -0.01 0.02 0.03 0.00
C -0.93 -0.45 3.02 -0.93 -0.45 3.02 0.02 -0.05 -0.02 0.00
C -1.77 0.54 2.23 -1.77 0.54 2.23 -0.85 -0.47 0.61 0.00
O -1.25 1.83 2.23 -1.18 1.82 2.17 3.17 0.21 -2.75 0.19
H 0.46 0.34 -5.46 0.46 0.34 -5.46 0.00 0.00 0.00 0.00
H 1.85 1.20 -4.81 1.85 1.20 -4.81 -0.01 0.00 0.00 0.00
H 0.23 1.81 -4.51 0.23 1.81 -4.51 0.00 0.01 -0.01 0.00
H 1.46 -2.00 -1.06 1.46 -2.00 -1.06 0.00 0.00 0.00 0.00
H -0.28 -1.97 -1.16 -0.28 -1.97 -1.16 -0.01 0.00 0.01 0.00
H 0.65 1.17 -0.79 0.65 1.17 -0.79 0.00 0.02 0.01 0.00
H 1.01 0.29 2.40 1.01 0.29 2.40 0.01 0.00 0.00 0.00
H 1.03 -1.34 3.08 1.03 -1.34 3.08 0.01 0.00 0.00 0.00
H -0.82 -0.08 4.04 -0.82 -0.08 4.04 -0.01 0.01 0.00 0.00
H -1.44 -1.41 3.06 -1.44 -1.41 3.06 0.01 0.00 -0.01 0.00
H -1.97 0.15 1.23 -1.97 0.15 1.23 0.06 0.10 -0.08 0.00
H -2.74 0.66 2.73 -2.74 0.66 2.73 -0.17 -0.41 0.00 0.00
H -0.47 1.75 1.51 -0.47 1.75 1.51 -2.16 0.52 2.14 0.00

Sum of the work: 0.19 eV. Energy above the relaxed shape: 0.22 eV